# Reaction thermochemistry (computed, gas phase, 298.15 K, ±3 kJ/mol)

reaction	heat of reaction (kJ/mol)
CC(C)C1CC(F)CC(Cl)C1 + Cl ⇌ CC(C)C1CCCC(F)C1 + ClCl	130.7
CC + CCC1CCCC(F)C1 ⇌ CC(C)C1CCCC(F)C1 + C	-12.7
CC(C)C1(Cl)CCCC(F)C1 + Cl ⇌ CC(C)C1CCCC(F)C1 + ClCl	138.6
CC + CCC1CCCC(N(C)C)C1 ⇌ CC(C)C1CCCC(N(C)C)C1 + C	-12.6
CN(C)C1CCCC(C(C)(C)Cl)C1 + Cl ⇌ CC(C)C1CCCC(N(C)C)C1 + ClCl	140.7
CC(C)C1CC(N(C)C)CCC1Cl + Cl ⇌ CC(C)C1CCCC(N(C)C)C1 + ClCl	134.7
CC(C)C1CCCC(N)C1Cl + Cl ⇌ CC(C)C1CCCC(N)C1 + ClCl	136.8
CC(C)C1CC(N)CCC1Cl + Cl ⇌ CC(C)C1CCCC(N)C1 + ClCl	134.7
CC1CCCC(N)C1 + CCC ⇌ CC(C)C1CCCC(N)C1 + C	-10.3
CC(C)C1(Cl)CCCC(O)C1 + Cl ⇌ CC(C)C1CCCC(O)C1 + ClCl	137.8
CC(C)C1CCCC(=O)C1 + [H][H] ⇌ CC(C)C1CCCC(O)C1	-60.8
CC(C)C1CCCC(O)C1Cl + Cl ⇌ CC(C)C1CCCC(O)C1 + ClCl	139.7
CC(C)C1C=CCCC1 + O ⇌ CC(C)C1CCCC(O)C1	-43.4
CC(C)C1CC=CCC1 + O ⇌ CC(C)C1CCCC(O)C1	-43.3
CC1CCCC(O)C1 + CCC ⇌ CC(C)C1CCCC(O)C1 + C	-10.2
CC + CCC1CCCC(O)C1 ⇌ CC(C)C1CCCC(O)C1 + C	-12.5
CC(C)C1CCCC(N)C1 + CS(=O)(=O)O ⇌ CC(C)C1CCCC(OS(C)(=O)=O)C1 + N	-14.4
CC(C)C1CC(OS(C)(=O)=O)CCC1Cl + Cl ⇌ CC(C)C1CCCC(OS(C)(=O)=O)C1 + ClCl	134.9
CC1CCCC(OS(C)(=O)=O)C1 + CCC ⇌ CC(C)C1CCCC(OS(C)(=O)=O)C1 + C	-11.8
CC(C)C1CCCC(OS(C)(=O)=O)C1Cl + Cl ⇌ CC(C)C1CCCC(OS(C)(=O)=O)C1 + ClCl	129.4
CC(C)C1CCCC(O)C1 + CS(=O)(=O)O ⇌ CC(C)C1CCCC(OS(C)(=O)=O)C1 + O	-23.5
CC1CCCC(P(=O)(O)O)C1 + CCC ⇌ CC(C)C1CCCC(P(=O)(O)O)C1 + C	-10.7
CC(C)C1CCC(Cl)C(P(=O)(O)O)C1 + Cl ⇌ CC(C)C1CCCC(P(=O)(O)O)C1 + ClCl	130.9
CC(C)C1CCCC(P(=O)(O)O)C1Cl + Cl ⇌ CC(C)C1CCCC(P(=O)(O)O)C1 + ClCl	132.5